# Reaction enthalpies from bond strengths, computed (gas phase, 298.15 K, bond dissociation enthalpies in kcal/mol, ±0.6 kcal/mol)

O=C(O)C(Cl)Cl + hydrogen sulfide, S -> O=C(S)C(Cl)Cl + water, O; broken C-O in O=C(O)C(Cl)Cl 108.5, S-H in hydrogen sulfide, S 90.9; formed C-S in O=C(S)C(Cl)Cl 75.2, O-H in water, O 118.6; ΔH 199.4 - 193.8 = 5.6 kcal/mol

C=CCCCCOC(C)=O + chlorine, ClCl -> C=CCCCCl + CC(=O)OCCl; broken C-C in C=CCCCCOC(C)=O 89.6, Cl-Cl in chlorine, ClCl 57.8; formed C-Cl in C=CCCCCl 85.6, C-Cl in CC(=O)OCCl 80.9; ΔH 147.4 - 166.5 = -19.1 kcal/mol

CS(=O)(=O)OCc1ccc(C#N)cc1 + methane, C -> CCOS(C)(=O)=O + benzonitrile, N#Cc1ccccc1; broken C-C in CS(=O)(=O)OCc1ccc(C#N)cc1 102.3, C-H in methane, C 104.7; formed C-C in CCOS(C)(=O)=O 91.4, C-H in benzonitrile, N#Cc1ccccc1 113.2; ΔH 207.0 - 204.6 = 2.4 kcal/mol

CS(=O)(=O)CNC(=O)OCN + hydrogen peroxide, OO -> CS(=O)(=O)CNC(=O)O + NCOO; broken C-O in CS(=O)(=O)CNC(=O)OCN 102.0, O-O in hydrogen peroxide, OO 50.1; formed C-O in CS(=O)(=O)CNC(=O)O 110.4, O-O in NCOO 45.0; ΔH 152.1 - 155.4 = -3.3 kcal/mol